Electron affinities of radicals, calculated (gas phase, 298.15 K, machine-learned potential, ±0.03 eV):

radical: anion, electron affinity (eV)
CC(C)c1nccc(NC2C[N]C3OCCC23)n1: CC(C)c1nccc(NC2C[N-]C3OCCC23)n1, 1.905
CC(C)c1nccc([N]C2CNC3OCCC23)n1: CC(C)c1nccc([N-]C2CNC3OCCC23)n1, 2.809